Conformers, calculated (gas phase, atoms numbered as in the SMILES, hydrogens last, from a machine-learned potential, ±0.4 kJ/mol)

**C=C[C@@H]1CCC[C@@H]2N[C@H](C(=O)Nc3ccccc3)N[C@@H]12**

| conformer | shape | ΔE (kJ/mol) |
| --- | --- | --- |
| 1 | C1-C2-C3-C4 -127°; N8-C9-C10-O11 -166°; C9-C10-N12-C13 179°; C10-N12-C13-C14 -1°; C2 on C3 equatorial; N8 on C7 equatorial; N19 on C20 equatorial; hydrogen bond N12-H···N8 2.07 Å | 0.00 |
| 2 | C1-C2-C3-C4 108°; N8-C9-C10-O11 -164°; C9-C10-N12-C13 -179°; C10-N12-C13-C14 174°; C2 on C3 equatorial; N8 on C7 equatorial; N19 on C20 equatorial; hydrogen bond N12-H···N8 2.08 Å | 1.83 |
| 3 | C1-C2-C3-C4 -117°; N8-C9-C10-O11 66°; C9-C10-N12-C13 178°; C10-N12-C13-C14 1°; C2 on C3 equatorial; N8 on C7 equatorial; N19 on C20 equatorial; hydrogen bond N12-H···N19 2.08 Å | 9.23 |
| 4 | C1-C2-C3-C4 117°; N8-C9-C10-O11 68°; C9-C10-N12-C13 176°; C10-N12-C13-C14 0°; C2 on C3 equatorial; N8 on C7 equatorial; N19 on C20 equatorial; hydrogen bond N12-H···N19 2.09 Å | 12.04 |
| 5 | C1-C2-C3-C4 -123°; N8-C9-C10-O11 -129°; C9-C10-N12-C13 -179°; C10-N12-C13-C14 173°; C2 on C3 equatorial; N8 on C7 equatorial; N19 on C20 equatorial; hydrogen bond N19-H···O11 2.22 Å | 13.96 |

**C=C[C@@H]1CCC[C@@H]2O[C@H](CN[C@@H]3[C@@H]4CCCC[C@@H]4[C@@H]4O[C@H]34)N[C@H]12**

| conformer | shape | ΔE (kJ/mol) |
| --- | --- | --- |
| 1 | C1-C2-C3-C4 -113°; O8-C9-C10-N11 -66°; C9-C10-N11-C12 99°; C10-N11-C12-C13 -169°; C2 on C3 equatorial; O8 on C7 equatorial; N22 on C23 axial; C12 on C13 equatorial; C19 on C18 axial | 0.00 |
| 2 | C1-C2-C3-C4 -121°; O8-C9-C10-N11 -61°; C9-C10-N11-C12 -92°; C10-N11-C12-C13 -66° | 26.92 |
| 3 | C1-C2-C3-C4 -112°; O8-C9-C10-N11 -79°; C9-C10-N11-C12 70°; C10-N11-C12-C13 -150° | 28.52 |
| 4 | C1-C2-C3-C4 -121°; O8-C9-C10-N11 64°; C9-C10-N11-C12 -177°; C10-N11-C12-C13 -174° | 28.99 |
| 5 | C1-C2-C3-C4 1°; O8-C9-C10-N11 178°; C9-C10-N11-C12 -102°; C10-N11-C12-C13 -178° | 29.83 |

**C=C[C@@H]1CCC[C@@H]2O[C@H](CN[C@@H]3[C@@H]4CCCC[C@H]4[C@@H]4O[C@H]34)N[C@@H]12**

| conformer | shape | ΔE (kJ/mol) |
| --- | --- | --- |
| 1 | C1-C2-C3-C4 -123°; O8-C9-C10-N11 -78°; C9-C10-N11-C12 84°; C10-N11-C12-C13 -166°; hydrogen bond N11-H···O20 2.27 Å; hydrogen bond N22-H···N11 2.27 Å | 0.00 |
| 2 | C1-C2-C3-C4 -4°; O8-C9-C10-N11 54°; C9-C10-N11-C12 180°; C10-N11-C12-C13 176° | 3.65 |
| 3 | C1-C2-C3-C4 121°; O8-C9-C10-N11 -178°; C9-C10-N11-C12 -80°; C10-N11-C12-C13 -173° | 5.18 |
| 4 | C1-C2-C3-C4 -125°; O8-C9-C10-N11 74°; C9-C10-N11-C12 -62°; C10-N11-C12-C13 -153°; hydrogen bond N11-H···O20 2.24 Å | 10.78 |
| 5 | C1-C2-C3-C4 -129°; O8-C9-C10-N11 -177°; C9-C10-N11-C12 -54°; C10-N11-C12-C13 -156°; hydrogen bond N11-H···O20 2.27 Å | 11.67 |